Computed bonds broken and formed (gas phase, 298.15 K, bond dissociation enthalpies in kcal/mol, machine-learned potential, ±0.5 kcal/mol)

CN1CCN(C(=O)O)CC1 + C → CN1CCN(C)CC1 + O=CO; broken N-C in CN1CCN(C(=O)O)CC1 97.6, C-H in C 104.7; formed N-C in CN1CCN(C)CC1 80.8, C-H in O=CO 98.4; ΔH 202.3 - 179.2 = 23.1 kcal/mol

OCC(Cl)CCc1ccccc1 + S → OCC(Cl)CS + Cc1ccccc1; broken C-C in OCC(Cl)CCc1ccccc1 78.1, S-H in S 90.9; formed C-S in OCC(Cl)CS 74.1, C-H in Cc1ccccc1 89.5; ΔH 169.0 - 163.6 = 5.4 kcal/mol